**Proton affinities of C=C(C)C(O)CC=O (computed, gas phase, 298.15 K, ±0.5 kcal/mol)**

ion formed           atom  proton affinity (kcal/mol)
C=C(C)C(O)CC=[OH+]   O     201.8
C=C(C)C([OH2+])CC=O  O     201.8